## Bond strengths (computed, isolated molecules, 298.15 K, some bonds left out, ±0.7 kcal/mol)

### CP(C)c1nnc(CC(=O)c2cnc3c(n2)CC3)[nH]1

bond: radicals formed; bond dissociation enthalpy (kcal/mol)
- C-P: [CH3] + C[P]c1nnc(CC(=O)c2cnc3c(n2)CC3)[nH]1; 70.8
- C-P: C[P]C + O=C(Cc1nn[c][nH]1)c1cnc2c(n1)CC2; 93.7
- C-C: CP(C)c1nn[c][nH]1 + [CH2]C(=O)c1cnc2c(n1)CC2; 106.3
- C-C: [CH2]c1nnc(P(C)C)[nH]1 + O=[C]c1cnc2c(n1)CC2; 78.6
- C-C: CP(C)c1nnc(C[C]=O)[nH]1 + [c]1cnc2c(n1)CC2; 96.9
- C-H: [CH2]P(C)c1nnc(CC(=O)c2cnc3c(n2)CC3)[nH]1 + [H]; 98.9
- C-H: CP(C)c1nnc([CH]C(=O)c2cnc3c(n2)CC3)[nH]1 + [H]; 80.7
- C-H: CP(C)c1nnc(CC(=O)c2[c]nc3c(n2)CC3)[nH]1 + [H]; 110.0
- C-H: CP(C)c1nnc(CC(=O)c2cnc3c(n2)[CH]C3)[nH]1 + [H]; 93.5
- C-H: CP(C)c1nnc(CC(=O)c2cnc3c(n2)C[CH]3)[nH]1 + [H]; 92.0
- N-H: CP(C)C1=NN=C(CC(=O)c2cnc3c(n2)CC3)[N]1 + [H]; 97.9

### CC(C)CC(=NO)C1CO1

- C-C: [CH3] + C[CH]CC(=NO)C1CO1; 88.7
- C-C: C[CH]C + [CH2]C(=NO)C1CO1; 75.5
- C-C: [CH2]C(C)C + ON=[C]C1CO1; 99.8
- N-O: CC(C)CC(=[N])C1CO1 + [OH]; 62.7
- C-C: CC(C)C[C]=NO + [CH]1CO1; 101.7
- C-H: [CH2]C(C)CC(=NO)C1CO1 + [H]; 101.9
- C-H: C[C](C)CC(=NO)C1CO1 + [H]; 97.4
- C-H: CC(C)[CH]C(=NO)C1CO1 + [H]; 87.2
- O-H: CC(C)CC(=N[O])C1CO1 + [H]; 84.2
- C-H: CC(C)CC(=NO)[C]1CO1 + [H]; 94.7
- C-H: CC(C)CC(=NO)C1[CH]O1 + [H]; 103.4

### COC(C)(OC1CCC1F)S(=O)(=O)Nc1nccs1

- C-O: C[O] + C[C](OC1CCC1F)S(=O)(=O)Nc1nccs1; 85.6
- C-C: CO[C](OC1CCC1F)S(=O)(=O)Nc1nccs1 + [CH3]; 89.7
- C-O: CO[C](C)S(=O)(=O)Nc1nccs1 + [O]C1CCC1F; 85.8
- C-F: COC(C)(OC1[CH]CC1)S(=O)(=O)Nc1nccs1 + [F]; 116.9
- C-S: CO[C](C)OC1CCC1F + O=[S](=O)Nc1nccs1; 68.5
- N-S: COC(C)(OC1CCC1F)[S](=O)=O + [NH]c1nccs1; 52.2
- C-N: COC(C)(OC1CCC1F)S([NH])(=O)=O + [c]1nccs1; 107.6
- C-H: [CH2]OC(C)(OC1CCC1F)S(=O)(=O)Nc1nccs1 + [H]; 98.7
- C-H: [CH2]C(OC)(OC1CCC1F)S(=O)(=O)Nc1nccs1 + [H]; 102.7
- C-H: COC(C)(O[C]1CCC1F)S(=O)(=O)Nc1nccs1 + [H]; 98.1
- C-H: COC(C)(OC1[CH]CC1F)S(=O)(=O)Nc1nccs1 + [H]; 102.8
- C-H: COC(C)(OC1C[CH]C1F)S(=O)(=O)Nc1nccs1 + [H]; 102.3
- C-H: COC(C)(OC1CC[C]1F)S(=O)(=O)Nc1nccs1 + [H]; 101.4
- N-H: COC(C)(OC1CCC1F)S(=O)(=O)[N]c1nccs1 + [H]; 91.0
- C-H: COC(C)(OC1CCC1F)S(=O)(=O)Nc1n[c]cs1 + [H]; 115.2
- C-H: COC(C)(OC1CCC1F)S(=O)(=O)Nc1nc[c]s1 + [H]; 119.0